Conformers (calculated, isolated molecules, atoms numbered as in the SMILES, hydrogens last, machine-learned potential, ±0.004 eV):

**C=C[C@H](N=C=O)c1ccco1**

| conformer | shape | ΔE (eV) |
| --- | --- | --- |
| 1 | C1-C2-C3-N4 3°; C2-C3-N4-C5 -81°; C2-C3-C7-C8 -115° | 0.000 |
| 2 | C1-C2-C3-N4 -117°; C2-C3-N4-C5 -69°; C2-C3-C7-C8 -116° | 0.014 |
| 3 | C1-C2-C3-N4 132°; C2-C3-N4-C5 -68°; C2-C3-C7-C8 -108° | 0.016 |
| 4 | C1-C2-C3-N4 -127°; C2-C3-N4-C5 -165°; C2-C3-C7-C8 -6° | 0.024 |

18
C=C[C@H](N=C=O)c1ccco1 conformer 1, 0.000 eV
C -0.4059 -1.0288 2.6254
C 0.1500 -0.0714 1.8911
C -0.5156 0.6574 0.7510
N -1.8913 0.2453 0.5601
C -2.3878 -0.7042 0.0027
O -3.0042 -1.5630 -0.4947
C 0.2772 0.5332 -0.5064
C 0.9331 1.4320 -1.2805
C 1.5094 0.6840 -2.3588
C 1.1505 -0.6047 -2.1523
O 0.4007 -0.7192 -1.0224
H 0.1485 -1.5008 3.4225
H -1.4202 -1.3592 2.4547
H 1.1675 0.2477 2.0832
H -0.5376 1.7202 0.9947
H 0.9917 2.4922 -1.1091
H 2.1011 1.0575 -3.1747
H 1.3329 -1.5180 -2.6866

18
C=C[C@H](N=C=O)c1ccco1 conformer 2, 0.014 eV
C 1.5859 -0.7486 2.3782
C 1.3995 -0.2971 1.1416
C 0.4363 -0.9283 0.1742
N 1.1515 -1.4488 -0.9850
C 1.7290 -0.8986 -1.8924
O 2.3188 -0.5025 -2.8205
C -0.6345 0.0208 -0.2404
C -1.9799 0.0332 -0.0795
C -2.4445 1.2385 -0.7007
C -1.3441 1.8560 -1.1901
O -0.2254 1.1291 -0.9165
H 2.2778 -0.2683 3.0536
H 1.0485 -1.6127 2.7459
H 1.9393 0.5668 0.7720
H -0.0467 -1.7758 0.6561
H -2.5662 -0.7212 0.4143
H -3.4579 1.5891 -0.7769
H -1.1874 2.7684 -1.7340

18
C=C[C@H](N=C=O)c1ccco1 conformer 3, 0.016 eV
C 2.2729 -0.4000 0.4095
C 1.5067 -1.3264 -0.1589
C -0.0000 -1.2777 -0.2242
N -0.4413 -1.5524 -1.5870
C -0.3245 -0.9090 -2.6046
O -0.2856 -0.4034 -3.6564
C -0.5916 -0.0130 0.2922
C -1.2856 0.2897 1.4165
C -1.5550 1.6959 1.3538
C -1.0076 2.1293 0.1939
O -0.4103 1.1008 -0.4675
H 3.3471 -0.5086 0.4260
H 1.8506 0.4828 0.8694
H 1.9478 -2.2016 -0.6200
H -0.3999 -2.0851 0.3896
H -1.5713 -0.4016 2.1896
H -2.0904 2.2943 2.0687
H -0.9618 3.0863 -0.2909

18
C=C[C@H](N=C=O)c1ccco1 conformer 4, 0.024 eV
C 2.3028 0.0616 1.8806
C 1.8316 0.0613 0.6380
C 0.6563 -0.7658 0.2085
N 1.0322 -1.5575 -0.9551
C 0.3935 -2.1796 -1.7696
O -0.0890 -2.8187 -2.6202
C -0.5212 0.1033 -0.0907
C -0.7632 1.4307 0.0379
C -2.1079 1.6363 -0.4153
C -2.5703 0.4189 -0.7831
O -1.6166 -0.5334 -0.5896
H 3.1418 0.6802 2.1625
H 1.8607 -0.5597 2.6479
H 2.2797 0.6762 -0.1327
H 0.3966 -1.4559 1.0151
H -0.0749 2.1669 0.4120
H -2.6484 2.5644 -0.4625
H -3.5037 0.0708 -1.1839

**C=C[C@H](N=C=O)c1cccs1**

| conformer | shape | ΔE (eV) |
| --- | --- | --- |
| 1 | C1-C2-C3-N4 6°; C2-C3-N4-C5 -115°; C2-C3-C7-C8 33° | 0.000 |
| 2 | C1-C2-C3-N4 139°; C2-C3-N4-C5 -153°; C2-C3-C7-C8 -107° | 0.039 |
| 3 | C1-C2-C3-N4 133°; C2-C3-N4-C5 -49°; C2-C3-C7-C8 -102° | 0.040 |
| 4 | C1-C2-C3-N4 -119°; C2-C3-N4-C5 -88°; C2-C3-C7-C8 -129° | 0.049 |
| 5 | C1-C2-C3-N4 -121°; C2-C3-N4-C5 -149°; C2-C3-C7-C8 -110° | 0.050 |

18
C=C[C@H](N=C=O)c1cccs1 conformer 1, 0.000 eV
C 0.1559 -0.0628 2.8728
C 0.0948 0.7602 1.8309
C -0.8536 0.6179 0.6721
N -1.7962 -0.4689 0.8925
C -1.9579 -1.5158 0.3119
O -2.2173 -2.5509 -0.1633
C -0.1009 0.4620 -0.6210
C 1.1034 -0.1538 -0.8269
C 1.4765 -0.1839 -2.1982
C 0.5471 0.4091 -3.0039
S -0.7799 1.0043 -2.1043
H 0.8654 0.1078 3.6687
H -0.5064 -0.9123 2.9547
H 0.7602 1.6119 1.7593
H -1.4506 1.5314 0.6190
H 1.6942 -0.5672 -0.0235
H 2.3907 -0.6212 -2.5676
H 0.5744 0.5320 -4.0731

18
C=C[C@H](N=C=O)c1cccs1 conformer 2, 0.039 eV
C -0.8182 -2.2964 0.7671
C 0.0104 -2.1520 -0.2624
C 0.3796 -0.8360 -0.9002
N 1.8104 -0.8660 -1.1876
C 2.6411 0.0059 -1.2784
O 3.5373 0.7474 -1.3869
C -0.0317 0.3743 -0.1197
C -1.0427 1.2415 -0.4266
C -1.1936 2.2779 0.5356
C -0.2858 2.1753 1.5492
S 0.7441 0.8220 1.3499
H -1.0575 -3.2794 1.1446
H -1.2733 -1.4459 1.2554
H 0.4594 -3.0166 -0.7355
H -0.1366 -0.7789 -1.8630
H -1.6526 1.1388 -1.3119
H -1.9301 3.0632 0.4718
H -0.1601 2.8251 2.3984

18
C=C[C@H](N=C=O)c1cccs1 conformer 3, 0.040 eV
C 2.0396 0.2159 -1.1336
C 1.8541 -0.7351 -0.2225
C 0.6607 -0.8424 0.6954
N 0.1546 -2.2095 0.6889
C -0.1206 -2.9825 -0.1968
O -0.4227 -3.8250 -0.9490
C -0.4277 0.1523 0.4227
C -0.6862 1.2954 1.1254
C -1.7554 2.0538 0.5736
C -2.2869 1.4637 -0.5362
S -1.4934 -0.0046 -0.9180
H 2.9297 0.2228 -1.7451
H 1.3160 1.0038 -1.2887
H 2.5953 -1.5133 -0.0826
H 0.9993 -0.6602 1.7167
H -0.1308 1.5783 2.0074
H -2.1176 2.9823 0.9858
H -3.1080 1.8043 -1.1434

18
C=C[C@H](N=C=O)c1cccs1 conformer 4, 0.049 eV
C -1.4731 2.3202 -1.2901
C -1.1601 1.0306 -1.2129
C 0.2236 0.5370 -0.8946
N 0.7273 -0.2646 -2.0060
C 0.6426 -1.4354 -2.2863
O 0.6378 -2.5395 -2.6715
C 0.2857 -0.2067 0.4076
C 1.1597 0.0063 1.4360
C 0.9660 -0.8919 2.5213
C -0.0505 -1.7719 2.2897
S -0.7810 -1.5115 0.7632
H -2.4810 2.6409 -1.5067
H -0.7269 3.0882 -1.1354
H -1.9119 0.2659 -1.3751
H 0.8872 1.3965 -0.8081
H 1.9160 0.7768 1.4101
H 1.5522 -0.8852 3.4266
H -0.4137 -2.5557 2.9321

**C#C[C@H](C=C)OC#N**

| conformer | shape | ΔE (eV) |
| --- | --- | --- |
| 1 | C2-C3-C4-C5 5°; C2-C3-O6-C7 -68° | 0.000 |
| 2 | C2-C3-C4-C5 124°; C2-C3-O6-C7 62° | 0.001 |
| 3 | C2-C3-C4-C5 124°; C2-C3-O6-C7 -62° | 0.012 |
| 4 | C2-C3-C4-C5 -131°; C2-C3-O6-C7 53° | 0.037 |
| 5 | C2-C3-C4-C5 -116°; C2-C3-O6-C7 -160° | 0.055 |

13
C#C[C@H](C=C)OC#N conformer 1, 0.000 eV
C -0.7518 -1.8624 1.1630
C -0.2307 -1.0290 0.4687
C 0.4018 -0.0440 -0.3973
C 0.4681 1.3435 0.1583
C 0.0865 1.6756 1.3869
O -0.3534 0.0773 -1.6568
C -0.2957 -0.9774 -2.4017
N -0.2516 -1.9056 -3.0968
H -1.2111 -2.6032 1.7700
H 1.4009 -0.3874 -0.6733
H 0.8777 2.0780 -0.5223
H 0.1823 2.6928 1.7351
H -0.3231 0.9418 2.0661

13
C#C[C@H](C=C)OC#N conformer 2, 0.001 eV
C -1.5008 -1.0328 -1.9181
C -0.6394 -0.8109 -1.1073
C 0.3946 -0.5003 -0.1274
C -0.1098 0.3499 0.9941
C 0.0045 -0.0220 2.2658
O 1.5295 0.1585 -0.8024
C 1.2290 1.2812 -1.3673
N 0.9860 2.2958 -1.8756
H -2.2581 -1.2330 -2.6352
H 0.8497 -1.4091 0.2563
H -0.5831 1.2826 0.7142
H -0.3737 0.5985 3.0642
H 0.4717 -0.9586 2.5386

13
C#C[C@H](C=C)OC#N conformer 3, 0.012 eV
C 1.9301 1.4208 0.9714
C 1.0288 0.7059 0.6175
C -0.0746 -0.1446 0.1861
C -0.3199 -0.0707 -1.2845
C -0.3207 -1.1548 -2.0541
O -1.3230 0.3034 0.8278
C -1.3045 0.2234 2.1179
N -1.3191 0.1499 3.2759
H 2.7259 2.0464 1.2928
H 0.0945 -1.1758 0.4962
H -0.4810 0.9189 -1.6903
H -0.4831 -1.0838 -3.1189
H -0.1535 -2.1389 -1.6379

13
C#C[C@H](C=C)OC#N conformer 4, 0.037 eV
C 1.4297 -2.2886 0.1194
C 0.7108 -1.3778 0.4388
C -0.1560 -0.2603 0.8002
C -1.2178 -0.0113 -0.2344
C -1.5054 1.1780 -0.7510
O 0.6333 0.9371 1.0673
C 1.4554 1.2792 0.1282
N 2.2082 1.6363 -0.6788
H 2.0703 -3.0875 -0.1624
H -0.6144 -0.4537 1.7690
H -1.7541 -0.9001 -0.5408
H -2.2856 1.2748 -1.4903
H -0.9744 2.0739 -0.4653

**C=C[C@H](C#CC)OC#N**

| conformer | shape | ΔE (eV) |
| --- | --- | --- |
| 1 | C1-C2-C3-C4 6°; C2-C3-O7-C8 67° | 0.000 |
| 2 | C1-C2-C3-C4 -6°; C2-C3-O7-C8 -173° | 0.022 |
| 3 | C1-C2-C3-C4 -125°; C2-C3-O7-C8 66° | 0.022 |
| 4 | C1-C2-C3-C4 -135°; C2-C3-O7-C8 -67° | 0.023 |
| 5 | C1-C2-C3-C4 -123°; C2-C3-O7-C8 179° | 0.033 |

16
C=C[C@H](C#CC)OC#N conformer 1, 0.000 eV
C 0.4154 1.7847 1.3112
C 0.9859 1.7771 0.1104
C 0.6790 0.7730 -0.9574
C -0.3993 -0.1514 -0.6485
C -1.2621 -0.9507 -0.3855
C -2.2980 -1.9241 -0.0632
O 1.9183 0.0169 -1.2644
C 2.3314 -0.7276 -0.2929
N 2.7321 -1.4079 0.5576
H -0.3350 1.0537 1.5764
H 0.6900 2.5235 2.0488
H 1.7443 2.5023 -0.1543
H 0.4955 1.2686 -1.9078
H -2.9757 -1.5256 0.6887
H -2.8756 -2.1799 -0.9485
H -1.8462 -2.8326 0.3293

16
C=C[C@H](C#CC)OC#N conformer 2, 0.022 eV
C 0.7799 1.3245 2.0009
C 1.2743 0.1267 1.7066
C 0.9782 -0.6123 0.4399
C -0.0177 0.0007 -0.4224
C -0.8503 0.4677 -1.1582
C -1.8600 1.0188 -2.0531
O 0.5206 -1.9492 0.8775
C 0.3492 -2.7832 -0.0933
N 0.1931 -3.5567 -0.9444
H 0.1021 1.8294 1.3273
H 1.0516 1.8234 2.9187
H 1.9541 -0.3819 2.3775
H 1.9006 -0.7837 -0.1187
H -2.7000 0.3320 -2.1335
H -1.4465 1.1732 -3.0472
H -2.2293 1.9707 -1.6777

16
C=C[C@H](C#CC)OC#N conformer 3, 0.022 eV
C 0.8948 -0.3089 2.7995
C 0.3382 0.2505 1.7288
C -0.5361 -0.5199 0.7921
C -0.0803 -0.4556 -0.5881
C 0.2878 -0.3466 -1.7309
C 0.7226 -0.2097 -3.1151
O -1.9283 -0.0208 0.8797
C -2.0810 1.1905 0.4609
N -2.2461 2.2804 0.0973
H 1.5331 0.2594 3.4590
H 0.7313 -1.3512 3.0384
H 0.5034 1.2914 1.4798
H -0.6433 -1.5483 1.1263
H 0.4934 -1.1093 -3.6819
H 0.2156 0.6316 -3.5827
H 1.7951 -0.0334 -3.1630

16
C=C[C@H](C#CC)OC#N conformer 4, 0.023 eV
C 0.0368 -0.9816 -2.5491
C 0.2798 -0.9495 -1.2414
C -0.6158 -0.2263 -0.2902
C 0.1034 0.5806 0.6797
C 0.7297 1.2567 1.4560
C 1.4740 2.0762 2.4045
O -1.3963 -1.2145 0.4989
C -2.2425 -1.8685 -0.2234
N -3.0142 -2.4578 -0.8601
H -0.8146 -0.4675 -2.9741
H 0.6797 -1.5254 -3.2248
H 1.1236 -1.4665 -0.8043
H -1.3441 0.3759 -0.8347
H 1.2749 1.7477 3.4224
H 1.1818 3.1205 2.3186
H 2.5437 1.9999 2.2222

**C=C[C@H](C)OC#N**

| conformer | shape | ΔE (eV) |
| --- | --- | --- |
| 1 | C1-C2-C3-C4 -132°; C2-C3-O5-C6 -66° | 0.000 |
| 2 | C1-C2-C3-C4 -121°; C2-C3-O5-C6 63° | 0.026 |
| 3 | C1-C2-C3-C4 -119°; C2-C3-O5-C6 -173° | 0.028 |
| 4 | C1-C2-C3-C4 0°; C2-C3-O5-C6 66° | 0.037 |
| 5 | C1-C2-C3-C4 -11°; C2-C3-O5-C6 -168° | 0.045 |

14
C=C[C@H](C)OC#N conformer 1, 0.000 eV
C 1.4262 -1.4477 -0.0863
C 0.6882 -0.5266 0.5289
C -0.2006 0.4155 -0.2063
C -0.0566 1.8533 0.2204
O -1.6135 0.0758 0.0848
C -1.9712 -1.0755 -0.3723
N -2.3146 -2.1055 -0.7839
H 2.0586 -2.1246 0.4683
H 1.4097 -1.5489 -1.1631
H 0.6923 -0.4373 1.6088
H -0.0711 0.2995 -1.2827
H 0.9522 2.1953 -0.0008
H -0.2302 1.9442 1.2911
H -0.7694 2.4824 -0.3070

14
C=C[C@H](C)OC#N conformer 2, 0.026 eV
C 1.2492 -0.5683 -1.7750
C 0.5984 0.1401 -0.8556
C -0.0195 -0.4815 0.3507
C -1.5068 -0.2380 0.4619
O 0.6504 0.0253 1.5715
C 0.5182 1.2928 1.7579
N 0.4053 2.4342 1.9403
H 1.6648 -0.1011 -2.6552
H 1.3783 -1.6374 -1.6706
H 0.4728 1.2117 -0.9640
H 0.2150 -1.5415 0.3929
H -1.7200 0.8304 0.4673
H -2.0068 -0.6840 -0.3956
H -1.8996 -0.6826 1.3736

14
C=C[C@H](C)OC#N conformer 3, 0.028 eV
C 0.9188 0.4186 -2.1216
C 0.8273 -0.2558 -0.9789
C -0.2174 0.0262 0.0431
C 0.3484 0.4490 1.3792
O -0.9564 -1.2446 0.2091
C -1.9921 -1.1425 0.9681
N -2.9291 -1.0622 1.6494
H 0.2045 1.1902 -2.3757
H 1.7103 0.2212 -2.8288
H 1.5409 -1.0315 -0.7284
H -0.9341 0.7559 -0.3343
H -0.4448 0.5729 2.1146
H 0.8680 1.3982 1.2638
H 1.0557 -0.2958 1.7404

14
C=C[C@H](C)OC#N conformer 4, 0.037 eV
C 1.5289 -0.0800 1.1079
C 1.1792 0.3911 -0.0863
C -0.2255 0.6654 -0.5170
C -1.3073 0.3893 0.4967
O -0.4902 -0.1180 -1.7486
C -0.4737 -1.3946 -1.5667
N -0.4724 -2.5469 -1.4235
H 2.5661 -0.2605 1.3473
H 0.8002 -0.2977 1.8751
H 1.9360 0.5908 -0.8347
H -0.3068 1.6813 -0.8972
H -1.2779 -0.6475 0.8279
H -1.1749 1.0375 1.3608
H -2.2817 0.5897 0.0581

**C=C[C@H](C=O)OC#N**

| conformer | shape | ΔE (eV) |
| --- | --- | --- |
| 1 | C1-C2-C3-C4 -138°; C2-C3-C4-O5 35°; C2-C3-O6-C7 -67° | 0.000 |
| 2 | C1-C2-C3-C4 117°; C2-C3-C4-O5 75°; C2-C3-O6-C7 -173° | 0.005 |
| 3 | C1-C2-C3-C4 -107°; C2-C3-C4-O5 -114°; C2-C3-O6-C7 -171° | 0.030 |
| 4 | C1-C2-C3-C4 -110°; C2-C3-C4-O5 -121°; C2-C3-O6-C7 53° | 0.034 |
| 5 | C1-C2-C3-C4 -25°; C2-C3-C4-O5 80°; C2-C3-O6-C7 -169° | 0.043 |

13
C=C[C@H](C=O)OC#N conformer 1, 0.000 eV
C -0.7848 -1.4023 1.0657
C -0.5005 -0.1218 0.8422
C 0.4955 0.2917 -0.1812
C 1.4187 1.4105 0.2663
O 1.8002 1.5090 1.4013
O -0.1606 0.8381 -1.3781
C -0.8388 -0.0418 -2.0374
N -1.4438 -0.8229 -2.6457
H -1.5285 -1.6930 1.7922
H -0.2813 -2.1915 0.5239
H -1.0041 0.6707 1.3796
H 1.1040 -0.5579 -0.5016
H 1.7241 2.1112 -0.5272

13
C=C[C@H](C=O)OC#N conformer 2, 0.005 eV
C -0.3815 -1.5700 1.3882
C -0.7353 -0.3431 1.0184
C 0.0300 0.5083 0.0583
C -0.8304 0.7877 -1.1682
O -1.7445 1.5655 -1.1329
O 1.2262 -0.2059 -0.3410
C 2.0364 0.5072 -1.0529
N 2.7723 1.1325 -1.6961
H -0.9958 -2.1275 2.0785
H 0.5206 -2.0359 1.0225
H -1.6432 0.1196 1.3820
H 0.3180 1.4585 0.5113
H -0.5729 0.2029 -2.0680

13
C=C[C@H](C=O)OC#N conformer 3, 0.030 eV
C 0.4736 1.9858 -0.9400
C 0.2590 1.2008 0.1125
C 0.0497 -0.2710 -0.0089
C -1.4124 -0.6136 0.2503
O -1.7873 -1.2533 1.1931
O 0.8964 -0.9129 0.9670
C 0.9507 -2.2009 0.8506
N 1.0476 -3.3516 0.7411
H 0.5602 1.5782 -1.9381
H 0.5709 3.0549 -0.8284
H 0.1776 1.6054 1.1135
H 0.3189 -0.6198 -1.0093
H -2.1048 -0.2018 -0.5034

13
C=C[C@H](C=O)OC#N conformer 4, 0.034 eV
C 1.0022 1.6980 -0.7617
C 0.7224 0.5683 -0.1165
C -0.5497 -0.1860 -0.3323
C -1.4521 -0.0945 0.8911
O -1.8286 -1.0500 1.5108
O -0.3283 -1.5713 -0.6805
C 0.4428 -2.2213 0.1305
N 1.1653 -2.8176 0.8146
H 0.3332 2.1023 -1.5097
H 1.9094 2.2461 -0.5568
H 1.3984 0.1669 0.6295
H -1.0908 0.2204 -1.1863
H -1.7240 0.9386 1.1675